## Acidities (calculated, isolated molecules, 298.15 K, machine-learned potential, ±0.02 eV)

### C=CCNC(=O)OCF

| ion formed | atom | deprotonation enthalpy (eV) |
| --- | --- | --- |
| C=CC[N-]C(=O)OCF | N | 15.216 |

### CCC(O)C(O)[N+](=O)[O-]

| ion formed | atom | deprotonation enthalpy (eV) |
| --- | --- | --- |
| CCC(O)[C-](O)[N+](=O)[O-] | C | 14.750 |

### O=C(O)c1cc2ccc(Br)cc2o1

| ion formed | atom | deprotonation enthalpy (eV) |
| --- | --- | --- |
| O=C([O-])c1cc2ccc(Br)cc2o1 | O | 14.366 |

### OCC1CCC(CO)C(C2CC2)C1

| ion formed | atom | deprotonation enthalpy (eV) |
| --- | --- | --- |
| [O-]CC1CCC(CO)CC1C1CC1 | O | 16.032 |
| [O-]CC1CCC(CO)C(C2CC2)C1 | O | 16.136 |

### O=C1CC(C2CC2)CCN1Cc1ccccc1

| ion formed | atom | deprotonation enthalpy (eV) |
| --- | --- | --- |
| O=C1[CH-]C(C2CC2)CCN1Cc1ccccc1 | C | 16.062 |